Computed bond dissociation enthalpies (isolated molecules, 298.15 K, machine-learned potential, ±2 kJ/mol)

COc1ncccc1CO

| bond | radicals formed | bond dissociation enthalpy (kJ/mol) |
| --- | --- | --- |
| C-O | [CH3] + [O]c1ncccc1CO | 298 |
| C-O | [CH2]c1cccnc1OC + [OH] | 338 |
| C-H | COc1ncccc1[CH]O + [H] | 344 |
| C-H | [CH2]Oc1ncccc1CO + [H] | 412 |
| C-C | COc1[c]cccn1 + [CH2]O | 425 |
| O-H | COc1ncccc1C[O] + [H] | 437 |
| C-O | C[O] + OCc1[c]nccc1 | 438 |
| C-H | COc1n[c]ccc1CO + [H] | 454 |
| C-H | COc1ncc[c]c1CO + [H] | 468 |
| C-H | COc1nc[c]cc1CO + [H] | 478 |

COCCOC(=O)C=CC#N

| bond | radicals formed | bond dissociation enthalpy (kJ/mol) |
| --- | --- | --- |
| C-O | [CH3] + N#CC=CC(=O)OCC[O] | 354 |
| C-O | C[O] + [CH2]COC(=O)C=CC#N | 359 |
| C-C | [CH2]OC + [CH2]OC(=O)C=CC#N | 360 |
| C-O | [CH2]COC + N#CC=CC([O])=O | 386 |
| C-H | CO[CH]COC(=O)C=CC#N + [H] | 394 |
| C-H | [CH2]OCCOC(=O)C=CC#N + [H] | 404 |
| C-H | COC[CH]OC(=O)C=CC#N + [H] | 413 |
| C-O | COCC[O] + N#CC=C[C]=O | 423 |
| C-C | COCCO[C]=O + [CH]=CC#N | 444 |
| C-H | COCCOC(=O)C=[C]C#N + [H] | 450 |
| C-H | COCCOC(=O)[C]=CC#N + [H] | 479 |
| C-C | [CH]=CC(=O)OCCOC + [C]#N | 553 |

CSCCCCCNC(C)=O

| bond | radicals formed | bond dissociation enthalpy (kJ/mol) |
| --- | --- | --- |
| C-S | C[S] + [CH2]CCCCNC(C)=O | 305 |
| C-S | [CH3] + CC(=O)NCCCCC[S] | 306 |
| C-C | [CH2]SC + [CH2]CCCNC(C)=O | 342 |
| C-C | [CH2]CCCSC + [CH2]NC(C)=O | 350 |
| C-C | CSCCCCCN[C]=O + [CH3] | 365 |
| C-C | [CH2]CSC + [CH2]CCNC(C)=O | 370 |
| C-C | [CH2]CCSC + [CH2]CNC(C)=O | 377 |
| C-H | CSCCCC[CH]NC(C)=O + [H] | 383 |
| C-H | CS[CH]CCCCNC(C)=O + [H] | 383 |
| C-H | [CH2]SCCCCCNC(C)=O + [H] | 392 |
| C-N | [CH2]CCCCSC + CC([NH])=O | 402 |
| C-N | CSCCCCC[NH] + C[C]=O | 407 |
| C-H | CSC[CH]CCCNC(C)=O + [H] | 408 |
| C-H | CSCC[CH]CCNC(C)=O + [H] | 411 |
| C-H | [CH2]C(=O)NCCCCCSC + [H] | 412 |
| C-H | CSCCC[CH]CNC(C)=O + [H] | 412 |
| N-H | CSCCCCC[N]C(C)=O + [H] | 448 |

c1cnn(CCCC2COC3CCNCC3C2)c1

| bond | radicals formed | bond dissociation enthalpy (kJ/mol) |
| --- | --- | --- |
| C-C | [CH2]n1cccn1 + [CH2]CC1COC2CCNCC2C1 | 356 |
| C-C | [CH2]CCn1cccn1 + [CH]1COC2CCNCC2C1 | 375 |
| C-C | [CH2]Cn1cccn1 + [CH2]C1COC2CCNCC2C1 | 378 |
| C-H | [CH]1CC2OCC(CCCn3cccn3)CC2CN1 + [H] | 384 |
| C-H | [CH]1NCCC2OCC(CCCn3cccn3)CC12 + [H] | 389 |
| C-H | [CH](CCC1COC2CCNCC2C1)n1cccn1 + [H] | 392 |
| N-H | c1cnn(CCCC2COC3CC[N]CC3C2)c1 + [H] | 397 |
| C-H | c1cnn(CCCC2CO[C]3CCNCC3C2)c1 + [H] | 398 |
| C-H | [CH]1OC2CCNCC2CC1CCCn1cccn1 + [H] | 402 |
| C-H | [CH](CCn1cccn1)C1COC2CCNCC2C1 + [H] | 402 |
| C-H | c1cnn(CCCC2COC3CCNC[C]3C2)c1 + [H] | 407 |
| C-H | [CH](CC1COC2CCNCC2C1)Cn1cccn1 + [H] | 408 |
| C-H | c1cnn(CCC[C]2COC3CCNCC3C2)c1 + [H] | 409 |
| C-N | C1=C[N]N=C1 + [CH2]CCC1COC2CCNCC2C1 | 411 |
| C-H | [CH]1C(CCCn2cccn2)COC2CCNCC12 + [H] | 415 |
| C-H | [CH]1CNCC2CC(CCCn3cccn3)COC12 + [H] | 423 |
| C-H | [c]1ccn(CCCC2COC3CCNCC3C2)n1 + [H] | 491 |
| C-H | [c]1ccnn1CCCC1COC2CCNCC2C1 + [H] | 498 |
| C-H | [c]1cnn(CCCC2COC3CCNCC3C2)c1 + [H] | 503 |

C(CCOc1ccccc1)=NC1CCCCS1

| bond | radicals formed | bond dissociation enthalpy (kJ/mol) |
| --- | --- | --- |
| C-O | [CH2]CC=NC1CCCCS1 + [O]c1ccccc1 | 282 |
| C-N | [N]=CCCOc1ccccc1 + [CH]1CCCCS1 | 291 |
| C-C | [CH2]C=NC1CCCCS1 + [CH2]Oc1ccccc1 | 319 |
| C-H | C(CCOc1ccccc1)=N[C]1CCCCS1 + [H] | 342 |
| C-H | [CH](C=NC1CCCCS1)COc1ccccc1 + [H] | 372 |
| C-C | [CH]=NC1CCCCS1 + [CH2]COc1ccccc1 | 383 |
| C-H | [CH]1CCCC(N=CCCOc2ccccc2)S1 + [H] | 390 |
| C-H | [CH](CC=NC1CCCCS1)Oc1ccccc1 + [H] | 402 |
| C-H | [C](CCOc1ccccc1)=NC1CCCCS1 + [H] | 403 |
| C-H | [CH]1CCC(N=CCCOc2ccccc2)SC1 + [H] | 411 |
| C-H | [CH]1CCCSC1N=CCCOc1ccccc1 + [H] | 413 |
| C-H | [CH]1CCSC(N=CCCOc2ccccc2)C1 + [H] | 416 |
| C-O | [O]CCC=NC1CCCCS1 + [c]1ccccc1 | 424 |
| C-H | [c]1cccc(OCCC=NC2CCCCS2)c1 + [H] | 471 |
| C-H | [c]1ccc(OCCC=NC2CCCCS2)cc1 + [H] | 476 |
| C-H | [c]1ccccc1OCCC=NC1CCCCS1 + [H] | 480 |

CCC1CCCN1

| bond | radicals formed | bond dissociation enthalpy (kJ/mol) |
| --- | --- | --- |
| C-C | [CH2]C + [CH]1CCCN1 | 340 |
| C-C | [CH3] + [CH2]C1CCCN1 | 375 |
| C-H | CC[C]1CCCN1 + [H] | 378 |
| C-H | CCC1CC[CH]N1 + [H] | 379 |
| N-H | CCC1CCC[N]1 + [H] | 387 |
| C-H | CCC1C[CH]CN1 + [H] | 408 |
| C-H | CCC1[CH]CCN1 + [H] | 409 |
| C-H | C[CH]C1CCCN1 + [H] | 414 |
| C-H | [CH2]CC1CCCN1 + [H] | 423 |

Cc1ccc(C[SiH3])cc1

| bond | radicals formed | bond dissociation enthalpy (kJ/mol) |
| --- | --- | --- |
| C-Si | [CH2]c1ccc(C)cc1 + [SiH3] | 313 |
| C-H | Cc1ccc([CH][SiH3])cc1 + [H] | 368 |
| C-H | [CH2]c1ccc(C[SiH3])cc1 + [H] | 373 |
| Si-H | Cc1ccc(C[SiH2])cc1 + [H] | 386 |
| C-C | Cc1cc[c]cc1 + [CH2][SiH3] | 424 |
| C-C | [CH3] + [SiH3]Cc1cc[c]cc1 | 433 |
| C-H | Cc1[c]cc(C[SiH3])cc1 + [H] | 470 |
| C-H | Cc1c[c]c(C[SiH3])cc1 + [H] | 471 |

COC(=O)c1cccc(C(=O)OCC(C)=O)c1

| bond | radicals formed | bond dissociation enthalpy (kJ/mol) |
| --- | --- | --- |
| C-C | [CH2]OC(=O)c1cccc(C(=O)OC)c1 + C[C]=O | 340 |
| C-O | COC(=O)c1cccc(C([O])=O)c1 + [CH2]C(C)=O | 344 |
| C-C | COC(=O)c1cccc(C(=O)OC[C]=O)c1 + [CH3] | 358 |
| C-O | [CH3] + CC(=O)COC(=O)c1cccc(C([O])=O)c1 | 368 |
| C-H | COC(=O)c1cccc(C(=O)O[CH]C(C)=O)c1 + [H] | 375 |
| C-H | [CH2]C(=O)COC(=O)c1cccc(C(=O)OC)c1 + [H] | 404 |
| C-H | [CH2]OC(=O)c1cccc(C(=O)OCC(C)=O)c1 + [H] | 415 |
| C-O | COC(=O)c1cccc([C]=O)c1 + CC(=O)C[O] | 417 |
| C-O | C[O] + CC(=O)COC(=O)c1cccc([C]=O)c1 | 422 |
| C-C | CO[C]=O + CC(=O)COC(=O)c1c[c]ccc1 | 451 |
| C-C | COC(=O)c1c[c]ccc1 + CC(=O)CO[C]=O | 456 |
| C-H | COC(=O)c1c[c]cc(C(=O)OCC(C)=O)c1 + [H] | 474 |
| C-H | COC(=O)c1cc[c]c(C(=O)OCC(C)=O)c1 + [H] | 477 |
| C-H | COC(=O)c1[c]ccc(C(=O)OCC(C)=O)c1 + [H] | 478 |
| C-H | COC(=O)c1[c]c(C(=O)OCC(C)=O)ccc1 + [H] | 480 |